# Computed geometry and vibrations (gas phase, Å, at the energy minimum)

## O=C(C/C=C/C[N+](=O)[O-])OO, C5H7NO5

18
O=C(C/C=C/C[N+](=O)[O-])OO C5H7NO5
O 0.18 2.64 -1.33
C 0.87 1.68 -1.53
C 0.45 0.24 -1.41
C -0.40 0.02 -0.20
C -0.11 -0.88 0.74
C -0.97 -1.07 1.94
N -1.50 -2.48 1.98
O -2.70 -2.63 2.11
O -0.67 -3.38 1.90
O 2.15 1.77 -1.93
O 2.53 3.15 -2.09
H -0.12 0.01 -2.32
H 1.33 -0.40 -1.41
H -1.27 0.65 -0.10
H 0.76 -1.52 0.65
H -0.40 -0.97 2.86
H -1.83 -0.42 1.95
H 1.70 3.59 -1.82

Harmonic vibrations (cm^-1): 18, 22, 32, 68, 88, 198, 229, 269, 313, 374, 403, 457, 479, 505, 624, 642, 710, 778, 804, 902, 930, 958, 978, 983, 1004, 1105, 1128, 1180, 1225, 1262, 1312, 1330, 1348, 1401, 1412, 1467, 1481, 1499, 1617, 1730, 1796, 3048, 3087, 3128, 3172, 3173, 3187, 3524
Zero-point energy: 82.0 kcal/mol
Entropy at 298.15 K (vibrations below 60 cm^-1 counted as 60): 448.5 J/(mol K)
Rotational constants (GHz): 3.991, 0.333, 0.321

## O=C(O)C/C=C/CC1CC1, C8H12O2

22
O=C(O)C/C=C/CC1CC1 C8H12O2
O 2.32 2.89 -0.09
C 2.08 2.65 1.07
O 2.94 2.96 2.06
C 0.83 2.01 1.60
C -0.04 1.45 0.53
C -0.47 0.19 0.51
C -1.33 -0.40 -0.57
C -0.63 -1.53 -1.27
C -0.68 -2.91 -0.67
C -1.44 -2.61 -1.94
H 3.70 3.38 1.64
H 1.11 1.25 2.33
H 0.31 2.79 2.17
H -0.32 2.13 -0.28
H -0.17 -0.48 1.31
H -1.60 0.38 -1.28
H -2.26 -0.78 -0.14
H 0.30 -1.26 -1.76
H 0.19 -3.53 -0.74
H -1.25 -3.03 0.24
H -2.52 -2.53 -1.87
H -1.08 -3.03 -2.86

Harmonic vibrations (cm^-1): 27, 34, 66, 104, 108, 196, 278, 293, 324, 398, 464, 521, 557, 631, 659, 771, 794, 819, 842, 894, 901, 934, 956, 989, 999, 1048, 1074, 1098, 1109, 1141, 1149, 1169, 1203, 1220, 1228, 1269, 1292, 1310, 1332, 1361, 1416, 1423, 1458, 1472, 1485, 1518, 1731, 1820, 3017, 3036, 3070, 3101, 3130, 3140, 3146, 3163, 3165, 3227, 3240, 3775
Zero-point energy: 117.4 kcal/mol
Entropy at 298.15 K (vibrations below 60 cm^-1 counted as 60): 433.0 J/(mol K)
Rotational constants (GHz): 3.674, 0.433, 0.428

## O=C(O)C/C=C\CC1CC1, C8H12O2

22
O=C(O)C/C=C\CC1CC1 C8H12O2
O 1.25 -2.33 -0.27
C 0.74 -2.29 0.81
O 0.02 -3.33 1.31
C 0.76 -1.13 1.76
C -0.59 -0.46 1.81
C -0.93 0.66 1.18
C -0.07 1.49 0.28
C -0.61 1.53 -1.13
C 0.33 1.78 -2.27
C -0.27 0.41 -2.07
H 0.02 -4.01 0.63
H 1.02 -1.50 2.76
H 1.54 -0.45 1.43
H -1.34 -0.98 2.40
H -1.95 1.01 1.30
H -0.01 2.51 0.67
H 0.95 1.11 0.25
H -1.60 1.95 -1.23
H -0.02 2.37 -3.11
H 1.38 1.91 -2.04
H 0.38 -0.37 -1.69
H -1.02 0.09 -2.77

Harmonic vibrations (cm^-1): 26, 38, 64, 78, 143, 216, 264, 351, 370, 431, 491, 541, 593, 617, 714, 751, 784, 816, 846, 890, 910, 945, 958, 990, 1003, 1015, 1049, 1069, 1086, 1131, 1140, 1196, 1204, 1227, 1246, 1266, 1292, 1305, 1320, 1381, 1418, 1439, 1476, 1481, 1494, 1523, 1711, 1814, 3026, 3072, 3086, 3140, 3141, 3144, 3155, 3156, 3178, 3227, 3240, 3770
Zero-point energy: 117.9 kcal/mol
Entropy at 298.15 K (vibrations below 60 cm^-1 counted as 60): 427.8 J/(mol K)
Rotational constants (GHz): 2.134, 0.787, 0.641

## O=CC/C=C/CC(=O)OO, C6H8O4

18
O=CC/C=C/CC(=O)OO C6H8O4
O -0.75 -2.88 -2.44
C 0.20 -2.22 -2.79
C 0.61 -0.92 -2.15
C -0.21 -0.55 -0.96
C 0.30 -0.28 0.24
C -0.54 0.07 1.42
C -0.10 1.38 2.03
O 1.03 1.72 2.26
O -1.16 2.15 2.32
O -0.72 3.38 2.94
H 0.82 -2.54 -3.64
H 1.67 -0.99 -1.89
H 0.55 -0.16 -2.93
H -1.29 -0.53 -1.11
H 1.37 -0.31 0.39
H -1.60 0.13 1.17
H -0.43 -0.68 2.21
H 0.25 3.24 2.93

Harmonic vibrations (cm^-1): 20, 30, 72, 85, 134, 196, 226, 277, 315, 355, 413, 470, 504, 627, 680, 706, 780, 814, 900, 906, 959, 983, 996, 1021, 1101, 1121, 1171, 1228, 1264, 1306, 1333, 1351, 1404, 1418, 1452, 1468, 1500, 1733, 1784, 1795, 2931, 3015, 3047, 3069, 3126, 3163, 3170, 3516
Zero-point energy: 85.7 kcal/mol
Entropy at 298.15 K (vibrations below 60 cm^-1 counted as 60): 434.4 J/(mol K)
Rotational constants (GHz): 4.594, 0.420, 0.408